Heats of reaction, calculated (isolated molecules, 298.15 K, machine-learned potential, ±0.8 kcal/mol)

reaction: ΔH (kcal/mol)
CSc1cccc2cc(CN)ccc12 + ClCl = NCc1ccc2c(SCCl)cccc2c1 + Cl: -27.5
CSc1ccccc1C(CN)CO + C = CO + CSc1ccccc1C(C)CN: 5.1
CSc1ccnnn1 + O[N+](=O)[O-] = CSc1cc([N+](=O)[O-])nnn1 + O: -23.6